Tautomeric equilibria (calculated, isolated molecules, 298.15 K, from a machine-learned potential, ±4 kJ/mol)

tautomer A: tautomer B, ΔH (A to B) (kJ/mol), ΔG (A to B) (kJ/mol)
COC(Cc1ccc2c(c1)SCCC2)Cc1cccc(CO)n1: COC(C=C1C=CC=C(CO)N1)Cc1ccc2c(c1)SCCC2, 88, 85